Enthalpies of isomers, calculated (gas phase, 298.15 K)

C11H20N2O (±0.01 eV)

isomer	enthalpy above the lowest of these (eV)
NC[C@]12CCCC[C@H]1CC[C@H]2/C=N/O	0.000
NC[C@]12CCCC[C@H]1CC[C@@H]2/C=N/O	0.058
NC[C@]12CCCC[C@H]1CC[C@@H]2/C=N\O	0.085
NC[C@]12CCCC[C@@H]1CC[C@H]2/C=N/O	0.151

C9H16N2O (±0.01 eV)

isomer	enthalpy above the lowest of these (eV)
C/N=C(\CC1CCC1)NC(C)=O	0.000
C/N=C(/CC1CCC1)NC(C)=O	0.032

C10H6N2S (±0.02 eV)

isomer	enthalpy above the lowest of these (eV)
c1ccc2c(c1)ncc1scnc12	0.000
c1cc2c(ccc3scnc32)cn1	0.010
c1cc2cc3ncsc3cc2cn1	0.171
N#Cc1ccc2ccc(S)nc2c1	0.378
c1ccc2cc3nsnc3cc2c1	0.501
N#Cc1csc(-c2ccccc2)n1	0.674
c1ccc2c(c1)ccc1nnsc12	0.689
N#Cc1ccc(-c2cncs2)cc1	0.723
N#Cc1nc(-c2ccccc2)cs1	0.824
N#Cc1ccc(-c2ccncc2)s1	0.970
c1cc2cc3cscc3cc2nn1	1.875
C#Cc1nccc(-c2cccs2)n1	2.446

C11H10F3NO2 (±0.012 eV)

isomer	enthalpy above the lowest of these (eV)
Nc1ccc(/C(O)=C/C(=O)CC(F)(F)F)cc1	0.000
Nc1ccc(/C(O)=C\C(=O)CC(F)(F)F)cc1	0.585

C8H14F3NO (±0.02 eV)

isomer	enthalpy above the lowest of these (eV)
CC(C)(C)[C@H]1OCN[C@@H]1C(F)(F)F	0.000
CCC(F)(F)[C@]1(F)[C@@H](OC)[C@@]1(C)N	1.495

C10H16F4N2O4 (±0.013 eV)

isomer	enthalpy above the lowest of these (eV)
NC(=O)[C@]1(CCO)C[C@@H](F)CN[C@@H]1OCOC(F)(F)F	0.000
NC(=O)[C@]1(CCO)C[C@H](F)CN[C@@H]1OCOC(F)(F)F	0.039
NC(=O)[C@]1(CCO)C[C@@H](F)CN[C@H]1OCOC(F)(F)F	0.042
NC(=O)[C@]1(CCO)C[C@H](F)CN[C@H]1OCOC(F)(F)F	0.151